# Tautomers, computed (isolated molecules, 298.15 K, ±0.3 to 0.8 kcal/mol)

tautomer A,tautomer B,ΔH (A to B) (kcal/mol),ΔG (A to B) (kcal/mol)
C=CCNC(=O)c1cccc(N(C)C)c1,C=CCN=C(O)c1cccc(N(C)C)c1,13.6,14.3
C#CCOC(=O)C(O)c1ccccc1,C#CCOC(O)C(=O)c1ccccc1,9.2,9.7
C#CCOC(=O)C(O)c1ccccc1,C#CCOC(O)=C(O)c1ccccc1,23.1,23.3
O=C(O)CCC(=O)Cc1ccccc1,OC(O)=CCC(O)=Cc1ccccc1,31.9,32.6
O=C(O)CCC(=O)Cc1ccccc1,O=C(O)CC=C(O)Cc1ccccc1,10.0,10.7
O=C(O)CCC(=O)Cc1ccccc1,O=C(CC=C(O)O)Cc1ccccc1,22.5,23.2
O=C(O)CCC(=O)Cc1ccccc1,O=C(O)CCC(O)=Cc1ccccc1,7.1,8.0
O=C1CC(=O)N(c2ccc(Cl)cc2)C(=O)N1,O=c1cc(O)n(-c2ccc(Cl)cc2)c(O)n1,27.6,28.3
O=C1CC(=O)N(c2ccc(Cl)cc2)C(=O)N1,O=c1cc(O)n(-c2ccc(Cl)cc2)c(=O)[nH]1,9.4,10.1
O=C1CC(=O)N(c2ccc(Cl)cc2)C(=O)N1,O=c1cc(O)[nH]c(=O)n1-c1ccc(Cl)cc1,9.0,9.7
O=C1CC(=O)N(c2ccc(Cl)cc2)C(=O)N1,O=c1nc(O)cc(O)n1-c1ccc(Cl)cc1,18.3,19.2
C=CN(C(=O)Nc1cccnn1)c1nnn(C#N)n1,C=CN(C(O)=Nc1cccnn1)c1nnn(C#N)n1,4.3,4.7
C=CN(C(=O)Nc1cccnn1)c1nnn(C#N)n1,C=CN(C(=O)N=c1cccn[nH]1)c1nnn(C#N)n1,-1.3,-1.0
CC(=O)C=CC(=O)OCS(C)(=O)=O,C=C(O)C=CC(=O)OCS(C)(=O)=O,6.8,7.3
CC(=NO)B(O)O,CC(N=O)B(O)O,19.7,19.7
NCC(N)NC(=O)c1ccccc1,NCC(N)N=C(O)c1ccccc1,9.2,9.8
CCCOC(=O)C(O)Br,CCCOC(O)C(=O)Br,11.9,11.6
CCCOC(=O)C(O)Br,CCCOC(O)=C(O)Br,31.3,31.0
CC(=O)NCS(=O)(=O)NCC(C)C,CC(O)=NCS(=O)(=O)NCC(C)C,13.8,14.0
CC(=O)NCS(=O)(=O)NCC(C)C,C=C(O)NCS(=O)(=O)NCC(C)C,26.2,27.3
NCOC(=O)C(O)O,NCOC(O)C(=O)O,-0.4,1.2
NCOC(=O)C(O)O,NCOC(O)=C(O)O,27.2,27.5
C=CC1CCC(=O)C(OC)C1,C=CC1CCC(O)=C(OC)C1,6.7,6.7
C=CC1CCC(=O)C(OC)C1,C=CC1CC=C(O)C(OC)C1,8.4,8.5